**Calculated reaction energies (gas phase, 298.15 K, from a machine-learned potential, ±4 kJ/mol)**

reaction: ΔH (kJ/mol) | ΔG (kJ/mol)
- CC(c1cnco1)c1ccn(B(O)O)c1CN + ClCl (chlorine) → CC(c1ccn(B(O)O)c1CN)c1ocnc1Cl + Cl (hydrogen chloride): -109 | -104
- CC(c1cnco1)c1ccn(B(O)O)c1CN + O[N+](=O)[O-] (nitric acid) → CC(c1cnco1)c1cc([N+](=O)[O-])n(B(O)O)c1CN + O (water): -103 | -96
- CC(c1cnco1)c1ccn(B(O)O)c1CN + ClCl (chlorine) → NCc1c(C(CCl)c2cnco2)ccn1B(O)O + Cl (hydrogen chloride): -102 | -100
- CC(c1cnco1)c1ccn(B(O)O)c1CN + ClCl (chlorine) → CC(c1cnc(Cl)o1)c1ccn(B(O)O)c1CN + Cl (hydrogen chloride): -113 | -110
- CC(c1cnco1)c1ccn(B(O)O)c1CN + ClCl (chlorine) → CC(c1cnco1)c1ccn(B(O)O)c1C(N)Cl + Cl (hydrogen chloride): -118 | -116
- CC(c1cnco1)c1ccn(B(O)O)c1CN + C (methane) → CCc1ccn(B(O)O)c1CN + Cc1cnco1: 15 | 1
- CC(c1cnco1)c1ccn(B(O)O)c1CN + C (methane) → CCc1cnco1 + Cc1ccn(B(O)O)c1CN: 16 | 1
- CC(c1cnco1)c1ccn(B(O)O)c1CN + O[N+](=O)[O-] (nitric acid) → CC(c1cnco1)c1c([N+](=O)[O-])cn(B(O)O)c1CN + O (water): -82 | -80
- CC(c1cnoc1)c1ccncc1OC(F)(F)F + ClCl (chlorine) → CC(c1ccncc1OC(F)(F)F)c1cnoc1Cl + Cl (hydrogen chloride): -106 | -101
- CC(c1cnoc1)c1ccncc1OC(F)(F)F + C (methane) → CC (ethane) + FC(F)(F)Oc1cnccc1Cc1cnoc1: 21 | 16
- CC(c1cnoc1)c1ccncc1OC(F)(F)F + C (methane) → CCc1cnoc1 + Cc1ccncc1OC(F)(F)F: 12 | -3
- CC(c1cnoc1)c1ccncc1OC(F)(F)F + ClCl (chlorine) → CC(c1cnoc1)c1ccnc(Cl)c1OC(F)(F)F + Cl (hydrogen chloride): -115 | -111
- CC(c1cnoc1)c1ccncc1OC(F)(F)F + ClCl (chlorine) → CC(Cl)(c1cnoc1)c1ccncc1OC(F)(F)F + Cl (hydrogen chloride): -109 | -104
- CC(c1cnoc1)c1ccncc1OC(F)(F)F + ClCl (chlorine) → FC(F)(F)Oc1cnccc1C(CCl)c1cnoc1 + Cl (hydrogen chloride): -110 | -107
- CC(c1cnoc1)c1ccncc1OC(F)(F)F + O[N+](=O)[O-] (nitric acid) → CC(c1cnoc1)c1cc([N+](=O)[O-])ncc1OC(F)(F)F + O (water): -110 | -102
- CC(c1cnoc1)c1ccncc1OC(F)(F)F + O[N+](=O)[O-] (nitric acid) → CC(c1ccncc1OC(F)(F)F)c1conc1[N+](=O)[O-] + O (water): -85 | -76
- CC(c1nc(C(N)=O)no1)c1nonc1C(F)(F)F + ClCl (chlorine) → CC(Cl)(c1nc(C(N)=O)no1)c1nonc1C(F)(F)F + Cl (hydrogen chloride): -96 | -91
- CC(c1nc(C(N)=O)no1)c1nonc1C(F)(F)F + C (methane) → CC (ethane) + NC(=O)c1noc(Cc2nonc2C(F)(F)F)n1: 17 | 12
- CC(c1nc(C(N)=O)no1)c1nonc1C(F)(F)F + O (water) → CC(c1nc(C(=O)O)no1)c1nonc1C(F)(F)F + N (ammonia): 26 | 27
- CC(c1nc(C(N)=O)no1)c1nonc1C(F)(F)F + ClCl (chlorine) → NC(=O)c1noc(C(CCl)c2nonc2C(F)(F)F)n1 + Cl (hydrogen chloride): -105 | -103
- CC(c1nc(Cl)c([N+](=O)[O-])o1)c1c(C(=O)O)ccc2snnc12 + ClCl (chlorine) → CC(c1nc(Cl)c([N+](=O)[O-])o1)c1c(C(=O)O)cc(Cl)c2snnc12 + Cl (hydrogen chloride): -115 | -112
- CC(c1nc(Cl)c([N+](=O)[O-])o1)c1c(C(=O)O)ccc2snnc12 + O[N+](=O)[O-] (nitric acid) → CC(c1nc(Cl)c([N+](=O)[O-])o1)c1c(C(=O)O)cc([N+](=O)[O-])c2snnc12 + O (water): -117 | -109
- CC(c1nc(Cl)c([N+](=O)[O-])o1)c1c(C(=O)O)ccc2snnc12 + C (methane) → CCc1nc(Cl)c([N+](=O)[O-])o1 + Cc1c(C(=O)O)ccc2snnc12: 9 | -7
- CC(c1nc(Cl)c([N+](=O)[O-])o1)c1c(C(=O)O)ccc2snnc12 + 3 [H][H] (hydrogen) → CC(c1nc(Cl)c(N)o1)c1c(C(=O)O)ccc2snnc12 + 2 O (water): -494 | -481
- CC(c1nc(Cl)c([N+](=O)[O-])o1)c1c(C(=O)O)ccc2snnc12 + CO (methanol) → COC(=O)c1ccc2snnc2c1C(C)c1nc(Cl)c([N+](=O)[O-])o1 + O (water): -23 | -17
- CC(c1nc(Cl)c([N+](=O)[O-])o1)c1c(C(=O)O)ccc2snnc12 → CC(c1nc(Cl)c([N+](=O)[O-])o1)c1cccc2snnc12 + O=C=O (carbon dioxide): -30 | -76
- CC(c1nc(Cl)c([N+](=O)[O-])o1)c1c(C(=O)O)ccc2snnc12 + ClCl (chlorine) → CC(c1nc(Cl)c([N+](=O)[O-])o1)c1c(C(=O)O)c(Cl)cc2snnc12 + Cl (hydrogen chloride): -99 | -96
- CC(c1nc(Cl)c([N+](=O)[O-])o1)c1c(C(=O)O)ccc2snnc12 + O[N+](=O)[O-] (nitric acid) → CC(c1nc(Cl)c([N+](=O)[O-])o1)c1c(C(=O)O)c([N+](=O)[O-])cc2snnc12 + O (water): -89 | -82
- CC(c1nc(NN)no1)C1CCC(Sc2cc[nH]n2)C1 + O[N+](=O)[O-] (nitric acid) → CC(c1nc(NN)no1)C1CCC(Sc2cc([N+](=O)[O-])[nH]n2)C1 + O (water): -106 | -97
- CC(c1nc(NN)no1)C1CCC(Sc2cc[nH]n2)C1 + C (methane) → CCC1CCC(Sc2cc[nH]n2)C1 + Cc1nc(NN)no1: 33 | 10
- CC(c1nc(NN)no1)C1CCC(Sc2cc[nH]n2)C1 + C (methane) → CC1CCC(Sc2cc[nH]n2)C1 + CCc1nc(NN)no1: 34 | 12
- CC(c1nc(NN)no1)C1CCC(Sc2cc[nH]n2)C1 + ClCl (chlorine) → CC(c1nc(NN)no1)C1CC(Sc2cc[nH]n2)CC1Cl + Cl (hydrogen chloride): -121 | -122
- CC(c1nc(NN)no1)C1CCC(Sc2cc[nH]n2)C1 + O[N+](=O)[O-] (nitric acid) → CC(c1nc(NN)no1)C1CCC(Sc2n[nH]cc2[N+](=O)[O-])C1 + O (water): -108 | -101
- CC(c1nc(NN)no1)C1CCC(Sc2cc[nH]n2)C1 + ClCl (chlorine) → CC(c1nc(NN)no1)C1CCC(Sc2cc[nH]n2)C1Cl + Cl (hydrogen chloride): -126 | -122
- CC(c1nc(NN)no1)C1CCC(Sc2cc[nH]n2)C1 + ClCl (chlorine) → CC(c1nc(NN)no1)C1CCC(Sc2n[nH]cc2Cl)C1 + Cl (hydrogen chloride): -93 | -97
- CC(c1nc(NN)no1)C1CCC(Sc2cc[nH]n2)C1 + ClCl (chlorine) → CC(c1nc(NN)no1)C1CCC(Sc2cc(Cl)[nH]n2)C1 + Cl (hydrogen chloride): -95 | -98
- CC(c1nc(OCCC=O)n[nH]1)c1ncnc2ncnnc12 + O[N+](=O)[O-] (nitric acid) → CC(c1nc(OCCC=O)n[nH]1)c1nc([N+](=O)[O-])nc2ncnnc12 + O (water): -95 | -90
- CC(c1nc(OCCC=O)n[nH]1)c1ncnc2ncnnc12 + C#N (hydrogen cyanide) → CC(c1nc(OCCC(O)C#N)n[nH]1)c1ncnc2ncnnc12: -63 | -12
- CC(c1nc(OCCC=O)n[nH]1)c1ncnc2ncnnc12 + O[N+](=O)[O-] (nitric acid) → CC(c1nc(OCCC=O)n[nH]1)c1ncnc2nc([N+](=O)[O-])nnc12 + O (water): -91 | -82
- CC(c1nc(OCCC=O)n[nH]1)c1ncnc2ncnnc12 + C (methane) → CC (ethane) + O=CCCOc1n[nH]c(Cc2ncnc3ncnnc23)n1: 12 | 12
- CC(c1nc(OCCC=O)n[nH]1)c1ncnc2ncnnc12 + ClCl (chlorine) → CC(c1nc(OCCC=O)n[nH]1)c1ncnc2nc(Cl)nnc12 + Cl (hydrogen chloride): -118 | -115
- CC(c1nc(OCCC=O)n[nH]1)c1ncnc2ncnnc12 + C (methane) → CC=O (acetaldehyde) + CCOc1n[nH]c(C(C)c2ncnc3ncnnc23)n1: 6 | -7
- CC(c1nc(OCCC=O)n[nH]1)c1ncnc2ncnnc12 + CN (methylamine) → CN=CCCOc1n[nH]c(C(C)c2ncnc3ncnnc23)n1 + O (water): -18 | -10
- CC(c1nc(OCCC=O)n[nH]1)c1ncnc2ncnnc12 + CO (methanol) → COC(O)CCOc1n[nH]c(C(C)c2ncnc3ncnnc23)n1: -46 | 7
- CC(c1nccc(C(=O)O)n1)c1snc2c1CC(CC=O)CC2 + CN (methylamine) → CNC(=O)c1ccnc(C(C)c2snc3c2CC(CC=O)CC3)n1 + O (water): -46 | -45
- CC(c1nccc(C(=O)O)n1)c1snc2c1CC(CC=O)CC2 + C#N (hydrogen cyanide) → CC(c1nccc(C(=O)O)n1)c1snc2c1CC(CC(O)C#N)CC2: -50 | -4
- CC(c1nccc(C(=O)O)n1)c1snc2c1CC(CC=O)CC2 + C (methane) → CCc1snc2c1CC(CC=O)CC2 + Cc1nccc(C(=O)O)n1: 17 | -3
- CC(c1nccc(C(=O)O)n1)c1snc2c1CC(CC=O)CC2 + [H][H] (hydrogen) → CC(c1nccc(C(=O)O)n1)c1snc2c1CC(CCO)CC2: -64 | -29
- CC(c1nccc(C(=O)O)n1)c1snc2c1CC(CC=O)CC2 + CO (methanol) → COC(O)CC1CCc2nsc(C(C)c3nccc(C(=O)O)n3)c2C1: -54 | 3
- CC(c1nccc(C(=O)O)n1)c1snc2c1CC(CC=O)CC2 + NO (hydroxylamine) → CC(c1nccc(C(=O)O)n1)c1snc2c1CC(CC=NO)CC2 + O (water): -49 | -43
- CC(c1nccc(C(=O)O)n1)c1snc2c1CC(CC=O)CC2 + O[N+](=O)[O-] (nitric acid) → CC(c1nc(C(=O)O)cc([N+](=O)[O-])n1)c1snc2c1CC(CC=O)CC2 + O (water): -105 | -96
- CC(c1nccc(C(=O)O)n1)c1snc2c1CC(CC=O)CC2 + ClCl (chlorine) → CC(c1nccc(C(=O)O)n1)c1snc2c1C(Cl)C(CC=O)CC2 + Cl (hydrogen chloride): -123 | -120
- CC(c1nccc(CN)c1CNC#N)C(F)Br + ClCl (chlorine) → CC(c1nccc(CN)c1C(Cl)NC#N)C(F)Br + Cl (hydrogen chloride): -112 | -107
- CC(c1nccc(CN)c1CNC#N)C(F)Br + ClCl (chlorine) → CC(c1nc(Cl)cc(CN)c1CNC#N)C(F)Br + Cl (hydrogen chloride): -126 | -124
- CC(c1nccc(CN)c1CNC#N)C(F)Br + N (ammonia) → CC(c1nccc(CN)c1CNC#N)C(N)F + Br (hydrogen bromide): -17 | -13
- CC(c1nccc(CN)c1CNC#N)C(F)Br + Cl (hydrogen chloride) → CC(c1nccc(CN)c1CNC#N)C(F)Cl + Br (hydrogen bromide): 1 | 0
- CC(c1nccc(CN)c1CNC#N)C(F)Br + C (methane) → CN (methylamine) + Cc1ccnc(C(C)C(F)Br)c1CNC#N: 22 | 11
- CC(c1nccc(CN)c1CNC#N)C(F)Br + O (water) → CC(c1nccc(CN)c1CNC(N)=O)C(F)Br: -124 | -75
- CC(c1nccc(CN)c1CNC#N)C(F)Br + O[N+](=O)[O-] (nitric acid) → CC(c1nc([N+](=O)[O-])cc(CN)c1CNC#N)C(F)Br + O (water): -129 | -121
- CC(c1nccc(CN)c1CNC#N)C(F)Br + C (methane) → CC(C)c1nccc(CN)c1CNC#N + FCBr: 35 | 23
- CC(c1ncno1)C1CC(Cl)(Cl)CC1CO + C (methane) → CC1CC(Cl)(Cl)CC1CO + CCc1ncno1: 20 | 3
- CC(c1ncno1)C1CC(Cl)(Cl)CC1CO + ClCl (chlorine) → CC(c1ncno1)C1CC(Cl)(Cl)C(Cl)C1CO + Cl (hydrogen chloride): -118 | -119
- CC(c1ncno1)C1CC(Cl)(Cl)CC1CO + O (water) → CC(c1ncno1)C1CC(O)(Cl)CC1CO + Cl (hydrogen chloride): -6 | -6
- CC(c1ncno1)C1CC(Cl)(Cl)CC1CO → CC(c1ncno1)C1C=C(Cl)CC1CO + Cl (hydrogen chloride): 52 | 0
- CC(c1ncno1)C1CC(Cl)(Cl)CC1CO + ClCl (chlorine) → CC(c1ncno1)C1(Cl)CC(Cl)(Cl)CC1CO + Cl (hydrogen chloride): -116 | -115
- CC(c1ncno1)C1CC(Cl)(Cl)CC1CO → C=C1CC(Cl)(Cl)CC1C(C)c1ncno1 + O (water): 33 | -17
- CC(c1ncno1)C1CC(Cl)(Cl)CC1CO + O[N+](=O)[O-] (nitric acid) → CC(c1nc([N+](=O)[O-])no1)C1CC(Cl)(Cl)CC1CO + O (water): -75 | -71
- CC(c1ncno1)C1CC(Cl)(Cl)CC1CO → CC(c1ncno1)C1CC(Cl)(Cl)CC1C=O + [H][H] (hydrogen): 74 | 35
- CC(c1ncon1)C1CCCc2ccccc21 + ClCl (chlorine) → CC(c1ncon1)C1CCCc2cc(Cl)ccc21 + Cl (hydrogen chloride): -124 | -122
- CC(c1ncon1)C1CCCc2ccccc21 + ClCl (chlorine) → CC(c1ncon1)C1(Cl)CCCc2ccccc21 + Cl (hydrogen chloride): -132 | -127
- CC(c1ncon1)C1CCCc2ccccc21 + ClCl (chlorine) → CC(c1ncon1)C1CCCc2c(Cl)cccc21 + Cl (hydrogen chloride): -126 | -123
- CC(c1ncon1)C1CCCc2ccccc21 + O[N+](=O)[O-] (nitric acid) → CC(c1ncon1)C1CCCc2cccc([N+](=O)[O-])c21 + O (water): -115 | -105
- CC(c1ncon1)C1CCCc2ccccc21 + C (methane) → CC1CCCc2ccccc21 + CCc1ncon1: 15 | 2
- CC(c1ncon1)C1CCCc2ccccc21 + O[N+](=O)[O-] (nitric acid) → CC(c1ncon1)C1CCCc2c1cccc2[N+](=O)[O-] + O (water): -117 | -110
- CC(c1ncon1)C1CCCc2ccccc21 + ClCl (chlorine) → CC(Cl)(c1ncon1)C1CCCc2ccccc21 + Cl (hydrogen chloride): -111 | -106